## Calculated geometry and vibrations (isolated molecules, Å, at the energy minimum)

### O=C[C@]1(B(O)O)c2nnccc2[C@@H]2CCCC[C@]21C=O, C13H15BN2O4

Vibrational wavenumbers, cm⁻¹: 54, 72, 79, 84, 104, 113, 126, 166, 197, 209, 219, 256, 275, 296, 302, 329, 342, 356, 389, 418, 453, 461, 469, 504, 527, 565, 591, 623, 660, 688, 712, 730, 768, 787, 794, 818, 843, 853, 870, 902, 930, 949, 968, 980, 987, 996, 1029, 1033, 1052, 1074, 1083, 1093, 1109, 1115, 1143, 1168, 1174, 1203, 1222, 1231, 1257, 1285, 1291, 1311, 1340, 1346, 1363, 1372, 1378, 1389, 1395, 1421, 1424, 1426, 1442, 1459, 1483, 1495, 1500, 1511, 1595, 1650, 1743, 1772, 2919, 2983, 3013, 3022, 3028, 3033, 3056, 3077, 3086, 3097, 3105, 3186, 3201, 3666, 3841
Zero-point energy: 726.8 kJ/mol
Entropy at 298.15 K (vibrations below 60 cm^-1 counted as 60): 550.5 J/(mol K)
Rotational constants (GHz): 0.449, 0.372, 0.292

35
O=C[C@]1(B(O)O)c2nnccc2[C@@H]2CCCC[C@]21C=O
O 1.65 -0.01 3.24
C 0.87 -0.65 2.57
C -0.02 -0.04 1.51
B -0.53 1.42 1.95
O 0.15 2.19 2.82
O -1.66 1.89 1.36
C -1.17 -0.95 1.14
N -1.83 -1.67 2.03
N -2.82 -2.47 1.58
C -3.09 -2.50 0.28
C -2.42 -1.75 -0.70
C -1.41 -0.94 -0.24
C -0.48 0.03 -0.89
C 0.01 -0.13 -2.32
C 0.89 1.08 -2.64
C 2.05 1.25 -1.64
C 1.59 1.27 -0.18
C 0.71 0.06 0.10
C 1.51 -1.23 -0.03
O 2.72 -1.29 0.02
H 0.79 -1.74 2.70
H 0.92 1.71 3.17
H -1.89 2.77 1.68
H -3.90 -3.16 0.01
H -2.70 -1.83 -1.74
H -0.96 1.01 -0.81
H -0.84 -0.17 -3.01
H 0.57 -1.06 -2.44
H 1.30 1.00 -3.65
H 0.27 1.98 -2.62
H 2.58 2.17 -1.86
H 2.76 0.44 -1.78
H 2.46 1.28 0.49
H 1.01 2.18 0.02
H 0.91 -2.15 -0.13

### O=C[C@]1(B(O)O)c2nnccc2[C@H]2CCCC[C@]21C=O, C13H15BN2O4

Vibrational wavenumbers, cm⁻¹: 56, 65, 72, 81, 95, 113, 130, 156, 174, 182, 230, 251, 278, 290, 316, 325, 342, 346, 393, 409, 465, 484, 508, 536, 541, 557, 565, 624, 666, 684, 728, 745, 776, 797, 817, 858, 861, 867, 880, 914, 931, 943, 969, 989, 1000, 1019, 1023, 1032, 1062, 1068, 1076, 1099, 1102, 1114, 1140, 1164, 1182, 1210, 1231, 1235, 1251, 1265, 1289, 1320, 1346, 1354, 1368, 1380, 1383, 1396, 1399, 1408, 1415, 1431, 1455, 1466, 1491, 1493, 1499, 1509, 1606, 1647, 1761, 1767, 2942, 2957, 3019, 3023, 3026, 3028, 3042, 3080, 3083, 3085, 3092, 3188, 3202, 3504, 3842
Zero-point energy: 727.2 kJ/mol
Entropy at 298.15 K (vibrations below 60 cm^-1 counted as 60): 553.4 J/(mol K)
Rotational constants (GHz): 0.438, 0.399, 0.294

35
O=C[C@]1(B(O)O)c2nnccc2[C@H]2CCCC[C@]21C=O
O -1.33 2.50 1.93
C -1.50 2.12 0.80
C -1.31 0.68 0.34
B -2.74 0.17 -0.17
O -3.51 -0.66 0.56
O -3.17 0.65 -1.37
C -0.72 -0.12 1.47
N -1.43 -0.78 2.36
N -0.80 -1.46 3.32
C 0.53 -1.46 3.33
C 1.34 -0.81 2.39
C 0.68 -0.11 1.41
C 1.14 0.67 0.21
C 2.43 0.20 -0.45
C 2.26 -1.13 -1.18
C 1.12 -1.03 -2.19
C -0.19 -0.70 -1.49
C -0.12 0.62 -0.70
C -0.16 1.76 -1.69
O 0.67 2.63 -1.76
H -1.82 2.82 0.00
H -3.07 -0.88 1.41
H -4.06 0.34 -1.57
H 0.97 -2.03 4.14
H 2.42 -0.88 2.44
H 1.27 1.72 0.53
H 3.21 0.13 0.30
H 2.74 0.97 -1.16
H 3.19 -1.40 -1.68
H 2.03 -1.92 -0.47
H 1.36 -0.25 -2.93
H 1.01 -1.96 -2.74
H -0.43 -1.51 -0.79
H -1.01 -0.63 -2.20
H -1.02 1.73 -2.39

### COC(=O)[C@@H](N)CC(N)=O, C5H10N2O3

Vibrational wavenumbers, cm⁻¹: 38, 49, 85, 103, 150, 206, 237, 246, 268, 341, 353, 420, 441, 497, 544, 621, 730, 746, 771, 880, 896, 929, 991, 996, 1044, 1132, 1166, 1176, 1186, 1215, 1235, 1309, 1319, 1364, 1396, 1422, 1470, 1481, 1498, 1508, 1620, 1671, 1761, 1793, 3042, 3069, 3083, 3134, 3153, 3186, 3490, 3517, 3571, 3706
Zero-point energy: 432.2 kJ/mol
Entropy at 298.15 K (vibrations below 60 cm^-1 counted as 60): 437.6 J/(mol K)
Rotational constants (GHz): 2.493, 0.720, 0.599

20
COC(=O)[C@@H](N)CC(N)=O
C 1.05 3.21 -0.02
O 0.69 1.90 -0.47
C 0.88 0.93 0.43
O 1.35 1.10 1.52
C 0.38 -0.41 -0.09
N 0.97 -1.53 0.64
C -1.15 -0.42 0.04
C -1.87 -1.55 -0.69
N -1.23 -2.74 -0.72
O -2.96 -1.36 -1.20
H 0.82 3.88 -0.84
H 0.48 3.48 0.87
H 2.11 3.25 0.22
H 0.65 -0.49 -1.14
H 0.90 -1.34 1.63
H 1.96 -1.58 0.44
H -1.56 0.50 -0.34
H -1.41 -0.49 1.10
H -0.36 -2.85 -0.23
H -1.70 -3.51 -1.15

### C#Cc1nc(C(=O)OC)c[nH]1, C7H6N2O2

Vibrational wavenumbers, cm⁻¹: 60, 94, 97, 147, 164, 182, 255, 324, 373, 435, 456, 550, 576, 625, 642, 643, 690, 722, 779, 822, 835, 966, 1009, 1040, 1111, 1185, 1188, 1226, 1270, 1363, 1388, 1434, 1477, 1497, 1508, 1543, 1594, 1771, 2184, 3065, 3146, 3183, 3294, 3463, 3666
Zero-point energy: 323.2 kJ/mol
Entropy at 298.15 K (vibrations below 60 cm^-1 counted as 60): 418.3 J/(mol K)
Rotational constants (GHz): 3.041, 0.597, 0.501

17
C#Cc1nc(C(=O)OC)c[nH]1
C -1.77 2.87 -2.92
C -1.16 2.04 -2.30
C -0.42 1.05 -1.59
N -0.58 0.68 -0.34
C 0.37 -0.28 -0.13
C 0.57 -1.00 1.14
O 1.42 -1.84 1.29
O -0.29 -0.62 2.09
C -0.12 -1.29 3.34
C 1.11 -0.50 -1.26
N 0.60 0.36 -2.19
H -2.31 3.60 -3.46
H -0.25 -2.36 3.21
H 0.88 -1.10 3.74
H -0.88 -0.88 3.99
H 1.92 -1.17 -1.46
H 0.91 0.47 -3.14

### CC(=O)N[C@@H]1C[C@H](S(C)(=O)=O)C(=O)O1, C7H11NO5S

Vibrational wavenumbers, cm⁻¹: 29, 41, 62, 77, 78, 122, 159, 178, 196, 209, 280, 288, 333, 354, 409, 473, 490, 499, 538, 589, 616, 624, 670, 682, 758, 777, 797, 900, 910, 947, 980, 989, 995, 1009, 1052, 1064, 1076, 1146, 1169, 1206, 1222, 1241, 1280, 1297, 1338, 1360, 1365, 1376, 1400, 1415, 1454, 1463, 1478, 1493, 1500, 1564, 1776, 1830, 3055, 3065, 3093, 3121, 3128, 3147, 3164, 3171, 3176, 3187, 3565
Zero-point energy: 505.4 kJ/mol
Entropy at 298.15 K (vibrations below 60 cm^-1 counted as 60): 504.3 J/(mol K)
Rotational constants (GHz): 1.084, 0.421, 0.370

25
CC(=O)N[C@@H]1C[C@H](S(C)(=O)=O)C(=O)O1
C 2.75 -1.72 -1.97
C 2.66 -1.17 -0.57
O 3.62 -1.01 0.15
N 1.38 -0.86 -0.18
C 1.15 -0.14 1.02
C -0.20 -0.46 1.68
C -1.11 0.68 1.24
S -2.15 0.15 -0.12
C -3.07 1.58 -0.57
O -1.27 -0.19 -1.21
O -3.04 -0.84 0.39
C -0.14 1.78 0.79
O -0.43 2.90 0.52
O 1.10 1.29 0.76
H 1.97 -2.45 -2.16
H 2.64 -0.90 -2.68
H 3.73 -2.18 -2.10
H 0.63 -0.88 -0.85
H 2.00 -0.30 1.67
H -0.57 -1.44 1.40
H -0.10 -0.43 2.76
H -1.78 1.06 2.01
H -2.38 2.38 -0.83
H -3.71 1.86 0.26
H -3.67 1.28 -1.43

### NCc1cccc(CO)c1N[C@@H](O)Br, C9H13BrN2O2

Vibrational wavenumbers, cm⁻¹: 24, 52, 78, 86, 122, 142, 175, 211, 219, 260, 301, 321, 346, 357, 371, 400, 462, 477, 509, 531, 567, 586, 588, 648, 706, 776, 805, 856, 877, 900, 927, 959, 989, 1000, 1025, 1062, 1081, 1106, 1117, 1174, 1183, 1187, 1218, 1224, 1254, 1272, 1285, 1296, 1332, 1342, 1365, 1429, 1434, 1456, 1492, 1500, 1519, 1527, 1544, 1644, 1651, 1656, 2994, 3023, 3084, 3101, 3175, 3180, 3194, 3205, 3380, 3498, 3586, 3744, 3808
Zero-point energy: 580.1 kJ/mol
Entropy at 298.15 K (vibrations below 60 cm^-1 counted as 60): 501.1 J/(mol K)
Rotational constants (GHz): 0.626, 0.412, 0.337

27
NCc1cccc(CO)c1N[C@@H](O)Br
N -2.52 -0.03 1.34
C -1.26 -0.44 1.99
C -0.25 -0.92 0.98
C 0.35 -2.16 1.14
C 1.31 -2.62 0.25
C 1.63 -1.84 -0.86
C 1.03 -0.60 -1.07
C 1.33 0.17 -2.33
O 0.17 0.53 -3.06
C 0.11 -0.13 -0.12
N -0.51 1.14 -0.32
C 0.26 2.30 -0.15
O -0.38 3.44 -0.53
Br 0.87 2.55 1.80
H -3.18 0.29 2.03
H -2.94 -0.82 0.87
H -1.41 -1.24 2.73
H -0.87 0.43 2.52
H 0.07 -2.77 1.99
H 1.77 -3.58 0.39
H 2.34 -2.21 -1.59
H 1.95 1.05 -2.12
H 1.92 -0.47 -2.99
H -0.42 0.96 -2.43
H -1.41 1.17 0.16
H 1.21 2.24 -0.66
H -1.15 3.58 0.03